Calculated bonds broken and formed (isolated molecules, 298.15 K, bond dissociation enthalpies in kJ/mol, ±1.9 kJ/mol)

COOCC(C)C + OO → COOCC(C)O + CO: ΔH -209 kJ/mol
  broken: C-C in COOCC(C)C 373, O-O in OO 210
  formed: C-O in COOCC(C)O 408, C-O in CO 384

COOCC(N)=O + N → NCC(N)=O + COO: ΔH 16 kJ/mol
  broken: C-O in COOCC(N)=O 276, N-H in N 449
  formed: C-N in NCC(N)=O 352, O-H in COO 357

COOCCCl + C → COCCCl + CO: ΔH -189 kJ/mol
  broken: O-O in COOCCCl 162, C-H in C 438
  formed: O-C in COCCCl 351, O-H in CO 438